## Computed conformers (isolated molecules, atoms numbered as in the SMILES, hydrogens last, machine-learned potential, ±0.004 eV)

### CN(c1ccc2ccnnc2n1)[C@@H]1CC[C@@H]2C[C@@H](C#N)CC[C@@H]2C1

conformer	shape	energy above the lowest (eV)
1	C1-N2-C3-C4 -14°; C1-N2-C13-C14 52°	0.000
2	C1-N2-C3-C4 15°; C1-N2-C13-C14 70°	0.005
3	C1-N2-C3-C4 -175°; C1-N2-C13-C14 73°	0.047
4	C1-N2-C3-C4 176°; C1-N2-C13-C14 48°	0.050
5	C1-N2-C3-C4 176°; C1-N2-C13-C14 54°	0.062

### CN(c1ccc2ccnnc2n1)[C@@H]1CC[C@@H]2C[C@@H](C#N)CC[C@H]2C1

conformer	shape	energy above the lowest (eV)
1	C1-N2-C3-C4 -176°; C1-N2-C13-C14 23°; N2 on C13 axial; C17 on C16 equatorial; C22 on C23 equatorial; C15 on C16 equatorial; C19 on C18 axial; C24 on C23 equatorial	0.000
2	C1-N2-C3-C4 54°; C1-N2-C13-C14 -39°; N2 on C13 axial; C17 on C16 equatorial; C22 on C23 equatorial; C15 on C16 equatorial; C19 on C18 axial; C24 on C23 equatorial	0.031
3	C1-N2-C3-C4 174°; C1-N2-C13-C14 59°; N2 on C13 axial; C17 on C16 equatorial; C22 on C23 equatorial; C15 on C16 equatorial; C19 on C18 axial; C24 on C23 equatorial	0.099
4	C1-N2-C3-C4 -14°; C1-N2-C13-C14 53°	0.129